# Geometry (calculated, gas phase, Å, at the energy minimum)

## N#Cc1ccc(N(C(=O)O)c2cccs2)cc1, C12H8N2O2S

25
C12H8N2O2S
H -1.1675 0.8097 3.1693
C 0.4619 -0.6817 4.6637
C 0.6229 -0.2070 0.4755
O 2.9045 -0.1881 -1.1960
C 1.5458 -1.0338 1.1181
S -1.7200 -1.1090 -1.8322
C 0.5163 -0.5208 3.2405
C -0.3571 0.4508 1.2192
H 2.2035 -1.8238 2.9944
C -2.8366 -0.0640 -2.5968
H -1.0781 1.0803 0.7190
O 1.5595 0.0269 -2.9826
C 1.4913 -1.1838 2.4945
C -2.3715 1.2186 -2.6706
H 2.4297 -0.0104 -3.3956
N 0.6234 -0.0454 -0.9396
N 0.4128 -0.8092 5.8139
C -0.6100 0.1866 -1.5898
H -3.7789 -0.4480 -2.9483
C -0.4114 0.2955 2.5944
H -0.5300 2.2889 -2.0348
H 2.3045 -1.5441 0.5502
C -1.0863 1.3654 -2.0844
C 1.7983 -0.0800 -1.6620
H -2.9268 2.0263 -3.1200

Rotational constants (GHz): 0.768, 0.269, 0.219

## N#Cc1ccc(N(CO)C(=O)O)cc1, C9H8N2O3

22
C9H8N2O3
O 3.3137 -0.3775 1.2993
H -0.1881 -0.6269 2.4655
C -2.0073 1.0649 -0.4837
H 1.4789 -1.1916 2.7410
C -3.2987 0.6031 -2.5138
C -0.1633 -0.9006 -1.1951
C 0.0087 -0.1689 -0.0215
H 3.5499 -0.2628 -0.9467
N 1.0887 -0.4448 0.8591
H -1.3864 -1.2051 -2.9283
H -2.7236 1.8276 -0.2165
C -1.2466 -0.6411 -2.0181
C 2.4041 -0.3877 0.4972
C 0.8622 -0.4129 2.2980
H 0.5480 -1.6676 -1.4577
C -0.9144 0.8149 0.3321
C -2.1743 0.3406 -1.6639
O 1.1324 0.8342 2.8747
N -4.2057 0.8151 -3.2023
O 2.5957 -0.3354 -0.8318
H -0.7636 1.3887 1.2355
H 2.0894 0.9337 2.8769

Rotational constants (GHz): 1.704, 0.369, 0.319